Isomers, calculated (gas phase, 298.15 K)

C4H6BrNO (±0.7 kJ/mol)

isomer	ΔH relative to the lowest isomer listed (kJ/mol)
Br[C@H]1N[C@H]1[C@@H]1CO1	6.1
Br[C@H]1N[C@@H]1[C@@H]1CO1	0.0
Br[C@H]1N[C@@H]1[C@H]1CO1	2.5
Br[C@H]1N[C@H]1[C@H]1CO1	5.9

C15H16N2O (±3 kJ/mol)

isomer	ΔH relative to the lowest isomer listed (kJ/mol)
NC[C@H](NC(=O)c1ccccc1)c1ccccc1	28.8
N[C@H](Cc1ccccc1)NC(=O)c1ccccc1	8.7
O=C(NCc1ccccc1)NCc1ccccc1	9.0
Cc1ccc(COC(=N)Cc2ccncc2)cc1	100.2
N=C(Cc1ccccc1)OCc1ccc(N)cc1	79.8
Cc1ccc(NC(=O)NCc2ccccc2)cc1	0.0
N[C@H](C(=O)NCc1ccccc1)c1ccccc1	29.6
CC(=O)N[C@H](c1ccccc1)c1ccc(N)cc1	8.9

C12H14O4 (±1.1 kJ/mol)

isomer	ΔH relative to the lowest isomer listed (kJ/mol)
COc1ccc(C/C(O)=C\CC(=O)O)cc1	8.0
COc1ccc(C/C(O)=C/CC(=O)O)cc1	0.0

C9H10BNO3S (±1 kJ/mol)

isomer	ΔH relative to the lowest isomer listed (kJ/mol)
C[C@H]1c2cc(C#N)oc2SC[C@H]1B(O)O	0.0
C[C@H]1c2cc(C#N)oc2SC[C@@H]1B(O)O	1.9

C6H2N2O (±1.7 kJ/mol)

isomer	ΔH relative to the lowest isomer listed (kJ/mol)
C#Cc1cc(C#N)no1	228.1
C#Cc1cc(C#N)on1	233.5
N#Cc1cocc1C#N	0.0
N#Cc1ccc(C#N)o1	9.6
C#Cc1coc(C#N)n1	137.9
C#Cc1nc(C#N)co1	127.2

C5H6F3NO3S (±1 kJ/mol)

isomer	ΔH relative to the lowest isomer listed (kJ/mol)
CS(=O)(=O)/C=C\C=N/OC(F)(F)F	12.4
CS(=O)(=O)/C=C/C=N\OC(F)(F)F	5.0
CS(=O)(=O)/C=C\C=N\OC(F)(F)F	5.6
CS(=O)(=O)/C=C/C=N/OC(F)(F)F	0.0

C8H15NO3Si (±1 kJ/mol)

isomer	ΔH relative to the lowest isomer listed (kJ/mol)
CC(=O)OCC(=O)/N=C/[Si](C)(C)C	0.0
CC(=O)OCC(=O)/N=C\[Si](C)(C)C	0.2

C11H13N2P (±1 kJ/mol)

isomer	ΔH relative to the lowest isomer listed (kJ/mol)
CP(C)/C=N\Cc1ccc(C#N)cc1	9.9
CP(C)/C=N/Cc1ccc(C#N)cc1	0.0